**Bond lengths and angles (computed, isolated molecules, atoms numbered as in the SMILES, hydrogens last)**

OC[C@@H](O)[C@@H](O)c1ccccc1:

bond: length (Å)
- O1-C2: 1.421
- C2-C3: 1.523
- C3-O4: 1.419
- C3-C5: 1.535
- C5-O6: 1.425
- C5-C7: 1.503
- C7:C8: 1.395
- C8:C9: 1.389
- C9:C10: 1.391
- C10:C11: 1.390
- C11:C12: 1.392
- C12:C7: 1.392

angle: value (degrees)
- O1-C2-C3: 111.0
- C2-C3-O4: 109.7
- C2-C3-C5: 113.6
- O4-C3-C5: 108.3
- C3-C5-O6: 109.9
- C3-C5-C7: 112.1
- O6-C5-C7: 109.5
- C5-C7-C8: 118.9
- C5-C7-C12: 121.9
- C8-C7-C12: 119.2
- C7-C8-C9: 120.6
- C8-C9-C10: 120.0
- C9-C10-C11: 119.6
- C10-C11-C12: 120.4

C(=C/[C@@H]1CO1)/C=N/Oc1ccccc1:

bond: length (Å)
- C1=C2: 1.342
- C2-C3: 1.471
- C3-C4: 1.467
- C4-O5: 1.423
- C1-C6: 1.448
- C6=N7: 1.283
- N7-O8: 1.393
- O8-C9: 1.378
- C9:C10: 1.388
- C10:C11: 1.393
- C11:C12: 1.389
- C12:C13: 1.392
- C13:C14: 1.387
- O5-C3: 1.436
- C14:C9: 1.391

angle: value (degrees)
- C2-C1-C6: 125.1
- C1-C2-C3: 126.4
- C2-C3-C4: 120.0
- C2-C3-O5: 114.9
- C4-C3-O5: 58.7
- C3-C4-O5: 59.6
- C4-O5-C3: 61.7
- C1-C6-N7: 118.1
- C6-N7-O8: 109.5
- N7-O8-C9: 113.1
- O8-C9-C10: 124.3
- O8-C9-C14: 114.5
- C10-C9-C14: 121.2
- C9-C10-C11: 118.5

C(=C\[C@@H]1CO1)/C=N/Oc1ccccc1:

bond: length (Å)
- C1=C2: 1.339
- C2-C3: 1.468
- C3-C4: 1.466
- C4-O5: 1.424
- C1-C6: 1.446
- C6=N7: 1.281
- N7-O8: 1.393
- O8-C9: 1.378
- C9:C10: 1.388
- C10:C11: 1.393
- C11:C12: 1.389
- C12:C13: 1.392
- C13:C14: 1.387
- O5-C3: 1.436
- C14:C9: 1.391

angle: value (degrees)
- C2-C1-C6: 122.3
- C1-C2-C3: 123.1
- C2-C3-C4: 120.8
- C2-C3-O5: 115.7
- C4-C3-O5: 58.8
- C3-C4-O5: 59.5
- C4-O5-C3: 61.7
- C1-C6-N7: 118.9
- C6-N7-O8: 109.6
- N7-O8-C9: 113.1
- O8-C9-C10: 124.3
- O8-C9-C14: 114.5
- C10-C9-C14: 121.2
- C9-C10-C11: 118.6

O=C/C=C/ONc1cccs1:

bond: length (Å)
- O1=C2: 1.213
- C2-C3: 1.455
- C3=C4: 1.339
- C4-O5: 1.348
- O5-N6: 1.458
- N6-C7: 1.411
- C7:C8: 1.368
- C8:C9: 1.420
- C9:C10: 1.367
- C10:S11: 1.709
- S11:C7: 1.720

angle: value (degrees)
- O1-C2-C3: 124.5
- C2-C3-C4: 118.3
- C3-C4-O5: 121.6
- C4-O5-N6: 110.3
- O5-N6-C7: 108.5
- N6-C7-C8: 129.2
- N6-C7-S11: 118.9
- C8-C7-S11: 111.9
- C7-C8-C9: 112.1
- C8-C9-C10: 112.4
- C9-C10-S11: 112.1
- C10-S11-C7: 91.4